Proton affinities (computed, isolated molecules, 298.15 K, from a machine-learned potential, ±1.9 kJ/mol)

**COC=CN=[N+]=[N-]**

ion formed: atom | proton affinity (kJ/mol)
- C[OH+]C=CN=[N+]=[N-]: O | 788

**CSCc1cnoc1**

- CSCc1c[nH+]oc1: N | 859
- C[SH+]Cc1cnoc1: S | 815

**OCCn1cncn1**

- OCCn1c[nH+]cn1: N | 926
- OCCn1cnc[nH+]1: N | 895

**NCCC(O)CC=O**

- [NH3+]CCC(O)CC=O: N | 964

**CC(=O)c1coc(O)n1**

- CC(=O)c1coc(O)[nH+]1: N | 884
- CC(=O)c1coc([OH2+])n1: O | 635

**CN(C)C(O)(O)CCl**

- C[NH+](C)C(O)(O)CCl: N | 941

**O=Cc1cc(O)on1**

- O=Cc1cc(O)o[nH+]1: N | 832
- Oc1cc(C=[OH+])no1: O | 780
- O=Cc1cc([OH2+])on1: O | 628

**Nc1nc(F)co1**

- Nc1[nH+]c(F)co1: N | 879
- [NH3+]c1nc(F)co1: N | 783

**N#CC=C=CCC1CC1**

- [NH+]#CC=C=CCC1CC1: N | 819

**COc1cc(S)n[nH]1**

- COc1cc(S)[nH+][nH]1: N | 917
- COc1cc([SH2+])n[nH]1: S | 797
- C[OH+]c1cc(S)n[nH]1: O | 718